Proton affinities, calculated (gas phase, 298.15 K, ±0.5 kcal/mol)

COC(C=O)C=CC1CO1:

ion formed: atom; proton affinity (kcal/mol)
C[OH+]C(C=O)C=CC1CO1: O; 209.1
COC(C=[OH+])C=CC1CO1: O; 197.4
COC(C=O)C=CC1C[OH+]1: O; 197.3

COC(C=O)C=Cc1ccncc1:

COC(C=O)C=Cc1cc[nH+]cc1: N; 228.4
C[OH+]C(C=O)C=Cc1ccncc1: O; 196.3
COC(C=[OH+])C=Cc1ccncc1: O; 195.5

COC=CC(C=O)C1CO1:

COC=CC(C=O)C1C[OH+]1: O; 208.8
C[OH+]C=CC(C=O)C1CO1: O; 205.5
COC=CC(C=[OH+])C1CO1: O; 205.3

COC=CC(N)C=O:

COC=CC([NH3+])C=O: N; 223.0
C[OH+]C=CC(N)C=O: O; 184.1

COC=CCC=O:

COC=CCC=[OH+]: O; 204.9
C[OH+]C=CCC=O: O; 185.6

COCC=CC(C=O)c1ccccc1:

C[OH+]CC=CC(C=O)c1ccccc1: O; 214.2
COCC=CC(C=[OH+])c1ccccc1: O; 203.3

COc1ccc(C(C=O)C=CC(F)(F)F)cc1:

COc1ccc(C(C=[OH+])C=CC(F)(F)F)cc1: O; 194.4
C[OH+]c1ccc(C(C=O)C=CC(F)(F)F)cc1: O; 183.9

COc1ccc(C(C=O)C=CN(C)C)cc1:

COc1ccc(C(C=O)C=C[NH+](C)C)cc1: N; 232.0
C[OH+]c1ccc(C(C=O)C=CN(C)C)cc1: O; 191.8